# Bond lengths and angles, calculated (isolated molecules, atoms numbered as in the SMILES, hydrogens last)

## CO[C@H]1C=CC1

| bond | length (Å) |
| --- | --- |
| C1-O2 | 1.410 |
| O2-C3 | 1.402 |
| C3-C4 | 1.505 |
| C4=C5 | 1.340 |
| C5-C6 | 1.515 |
| C6-C3 | 1.569 |

| angle | value (degrees) |
| --- | --- |
| C1-O2-C3 | 111.4 |
| O2-C3-C4 | 114.5 |
| O2-C3-C6 | 117.1 |
| C4-C3-C6 | 86.5 |
| C3-C4-C5 | 93.7 |
| C4-C5-C6 | 94.9 |
| C5-C6-C3 | 84.7 |

## NCCS(=O)(=O)[C@]1(B(O)O)CS[C@@H]2CCCN[C@@H]2C1

| bond | length (Å) |
| --- | --- |
| N1-C2 | 1.459 |
| C2-C3 | 1.520 |
| C3-S4 | 1.780 |
| S4=O5 | 1.451 |
| S4=O6 | 1.436 |
| S4-C7 | 1.792 |
| C7-B8 | 1.616 |
| B8-O9 | 1.360 |
| B8-O10 | 1.349 |
| C7-C11 | 1.546 |
| C11-S12 | 1.808 |
| S12-C13 | 1.829 |
| C13-C14 | 1.528 |
| C14-C15 | 1.523 |
| C15-C16 | 1.523 |
| C16-N17 | 1.459 |
| N17-C18 | 1.462 |
| C18-C19 | 1.529 |
| C19-C7 | 1.544 |
| C18-C13 | 1.541 |

| angle | value (degrees) |
| --- | --- |
| N1-C2-C3 | 107.6 |
| C2-C3-S4 | 114.3 |
| C3-S4-O5 | 107.1 |
| C3-S4-O6 | 107.7 |
| C3-S4-C7 | 109.5 |
| O5-S4-O6 | 118.8 |
| O5-S4-C7 | 107.3 |
| O6-S4-C7 | 106.3 |
| S4-C7-B8 | 105.9 |
| S4-C7-C11 | 112.1 |
| S4-C7-C19 | 109.5 |
| B8-C7-C11 | 105.1 |
| B8-C7-C19 | 111.7 |
| C11-C7-C19 | 112.4 |

## O[C@H](Cc1ccncc1)[C@H](O)C(F)F

| bond | length (Å) |
| --- | --- |
| O1-C2 | 1.423 |
| C2-C3 | 1.524 |
| C3-C4 | 1.501 |
| C4:C5 | 1.393 |
| C5:C6 | 1.389 |
| C6:N7 | 1.336 |
| N7:C8 | 1.334 |
| C8:C9 | 1.390 |
| C2-C10 | 1.531 |
| C10-O11 | 1.406 |
| C10-C12 | 1.517 |
| C12-F13 | 1.356 |
| C12-F14 | 1.370 |
| C9:C4 | 1.391 |

| angle | value (degrees) |
| --- | --- |
| O1-C2-C3 | 105.8 |
| O1-C2-C10 | 109.6 |
| C3-C2-C10 | 111.9 |
| C2-C3-C4 | 112.6 |
| C3-C4-C5 | 121.3 |
| C3-C4-C9 | 121.6 |
| C5-C4-C9 | 117.1 |
| C4-C5-C6 | 119.3 |
| C5-C6-N7 | 123.8 |
| C6-N7-C8 | 116.6 |
| N7-C8-C9 | 123.8 |
| C8-C9-C4 | 119.3 |
| C2-C10-O11 | 111.0 |
| C2-C10-C12 | 112.3 |

## NC(=O)CC(=O)/N=C/O

| bond | length (Å) |
| --- | --- |
| N1-C2 | 1.351 |
| C2=O3 | 1.217 |
| C2-C4 | 1.521 |
| C4-C5 | 1.506 |
| C5=O6 | 1.214 |
| C5-N7 | 1.409 |
| N7=C8 | 1.271 |
| C8-O9 | 1.325 |

| angle | value (degrees) |
| --- | --- |
| N1-C2-O3 | 123.7 |
| N1-C2-C4 | 116.9 |
| O3-C2-C4 | 119.3 |
| C2-C4-C5 | 120.0 |
| C4-C5-O6 | 125.2 |
| C4-C5-N7 | 111.8 |
| O6-C5-N7 | 122.9 |
| C5-N7-C8 | 115.3 |
| N7-C8-O9 | 122.2 |

## c1cc(Nc2ccnc(/N=N/c3cnno3)n2)c2cc[nH]c2c1

| bond | length (Å) |
| --- | --- |
| C1:C2 | 1.405 |
| C2:C3 | 1.384 |
| C3-N4 | 1.413 |
| N4-C5 | 1.359 |
| C5:C6 | 1.406 |
| C6:C7 | 1.377 |
| C7:N8 | 1.343 |
| N8:C9 | 1.323 |
| C9-N10 | 1.434 |
| N10=N11 | 1.251 |
| N11-C12 | 1.399 |
| C12:C13 | 1.359 |
| C13:N14 | 1.369 |
| N14:N15 | 1.262 |
| N15:O16 | 1.415 |
| C9:N17 | 1.323 |
| C3:C18 | 1.405 |
| C18:C19 | 1.432 |
| C19:C20 | 1.366 |
| C20:N21 | 1.376 |
| N21:C22 | 1.373 |
| C22:C23 | 1.395 |
| C23:C1 | 1.383 |
| N17:C5 | 1.339 |
| C22:C18 | 1.411 |
| O16:C12 | 1.332 |

| angle | value (degrees) |
| --- | --- |
| C2-C1-C23 | 121.4 |
| C1-C2-C3 | 121.1 |
| C2-C3-N4 | 120.4 |
| C2-C3-C18 | 119.0 |
| N4-C3-C18 | 120.6 |
| C3-N4-C5 | 125.6 |
| N4-C5-C6 | 123.6 |
| N4-C5-N17 | 115.4 |
| C6-C5-N17 | 121.0 |
| C5-C6-C7 | 116.5 |
| C6-C7-N8 | 123.5 |
| C7-N8-C9 | 113.8 |
| N8-C9-N10 | 112.9 |
| N8-C9-N17 | 129.3 |

## C=C[C@H]1CC[C@H](C(F)F)C[C@H]1NC(C)=O

| bond | length (Å) |
| --- | --- |
| C1=C2 | 1.333 |
| C2-C3 | 1.502 |
| C3-C4 | 1.527 |
| C4-C5 | 1.525 |
| C5-C6 | 1.525 |
| C6-C7 | 1.506 |
| C7-F8 | 1.363 |
| C7-F9 | 1.362 |
| C6-C10 | 1.524 |
| C10-C11 | 1.527 |
| C11-N12 | 1.456 |
| N12-C13 | 1.361 |
| C13-C14 | 1.509 |
| C13=O15 | 1.220 |
| C11-C3 | 1.538 |

| angle | value (degrees) |
| --- | --- |
| C1-C2-C3 | 126.2 |
| C2-C3-C4 | 114.4 |
| C2-C3-C11 | 110.1 |
| C4-C3-C11 | 111.4 |
| C3-C4-C5 | 111.5 |
| C4-C5-C6 | 110.5 |
| C5-C6-C7 | 112.1 |
| C5-C6-C10 | 110.8 |
| C7-C6-C10 | 110.2 |
| C6-C7-F8 | 110.8 |
| C6-C7-F9 | 110.6 |
| F8-C7-F9 | 106.6 |
| C6-C10-C11 | 111.5 |
| C10-C11-N12 | 111.5 |